Calculated positions (nm) and forces (kJ/mol/nm, ±9), distorted molecules. Atoms in the order of the SMILES, hydrogens last

# CC[C@H]1C=CCC[C@H]1[SiH3]

Energy above the relaxed shape: 115.3 kJ/mol

atom x y z Fx Fy Fz
C1 -0.2023 -0.0760 0.1985 -597 -1968 -3401
C2 -0.1079 -0.1398 0.0879 434 1303 2653
C3 0.0187 -0.0573 0.0631 -488 355 2935
C4 0.1084 -0.1320 -0.0245 821 363 -952
C5 0.1888 -0.0767 -0.1145 2210 -5 -1816
C6 0.2083 0.0738 -0.1279 -3740 -271 -1662
C7 0.1349 0.1422 -0.0124 -105 2527 -665
C8 -0.0061 0.0895 0.0184 2016 -1354 893
Si9 -0.1245 0.1069 -0.1164 1819 -97 -3036
H10 -0.2881 -0.1471 0.2068 618 800 464
H11 -0.2365 0.0169 0.1580 -472 588 -14
H12 -0.1490 -0.0584 0.2841 979 161 2288
H13 -0.0767 -0.2385 0.1212 -227 -202 -307
H14 -0.1631 -0.1388 0.0005 -1087 -700 -1835
H15 0.0688 -0.0516 0.1688 -562 34 -1507
H16 0.1100 -0.2375 -0.0166 -231 -964 102
H17 0.2534 -0.1400 -0.1879 -1243 904 1514
H18 0.3068 0.1068 -0.1450 1289 130 290
H19 0.1533 0.1074 -0.2267 867 -634 1434
H20 0.1985 0.1371 0.0747 13 -159 532
H21 0.1194 0.2537 -0.0318 613 -1186 7
H22 -0.0418 0.1456 0.1034 -215 181 349
H23 -0.0929 0.0038 -0.2273 -180 700 661
H24 -0.2526 0.0808 -0.0793 -2551 -400 892
H25 -0.1177 0.2419 -0.1791 18 -107 184

# C/N=C(/CCO)CCCl

Energy above the relaxed shape: 29.9 kJ/mol

atom x y z Fx Fy Fz
C1 0.1002 0.1991 -0.0644 -35 -282 1378
N2 0.1042 0.0696 -0.0008 -33 -909 130
C3 -0.0027 0.0051 0.0261 -162 -195 515
C4 0.0043 -0.1321 0.0913 865 -52 335
C5 0.1455 -0.1945 0.0929 -530 3176 -1652
O6 0.2351 -0.1181 0.1676 530 305 699
C7 -0.1441 0.0552 0.0051 -1071 225 -20
C8 -0.1916 0.0300 -0.1404 1594 -556 879
Cl9 -0.3557 0.0808 -0.1686 -427 195 -97
H10 0.1552 0.2654 0.0034 -76 150 -447
H11 0.1509 0.1892 -0.1573 399 228 -763
H12 -0.0006 0.2335 -0.0766 -365 523 -322
H13 -0.0594 -0.1990 0.0351 -439 -199 -113
H14 -0.0342 -0.1273 0.1953 68 106 -533
H15 0.1434 -0.2888 0.1313 -66 -2460 1064
H16 0.1805 -0.1972 -0.0107 -78 -280 -109
H17 0.2396 -0.0307 0.1264 -178 -272 -70
H18 -0.2164 0.0017 0.0727 796 515 -462
H19 -0.1497 0.1631 0.0270 -131 -430 -8
H20 -0.1826 -0.0780 -0.1559 -253 215 -290
H21 -0.1217 0.0801 -0.2079 -405 -1 -113

# C=CNC(=O)NN

Energy above the relaxed shape: 198.7 kJ/mol

atom x y z Fx Fy Fz
C1 0.1704 -0.1483 0.1724 -2771 -1960 -3973
C2 0.0977 -0.0363 0.1456 2644 -1121 1673
N3 0.0237 -0.0131 0.0380 -1315 -1571 -4571
C4 -0.0457 0.1079 0.0115 2536 29 3258
O5 -0.0377 0.2128 0.0846 -417 -3433 -2544
N6 -0.1264 0.0952 -0.0942 -2571 5096 -4075
N7 -0.1238 0.0039 -0.2033 -1065 -1621 742
H8 0.1475 -0.2477 0.0928 900 2802 2450
H9 0.2257 -0.1645 0.2593 734 -94 972
H10 0.1131 0.0513 0.2020 -75 763 1006
H11 0.0325 -0.0930 -0.0442 -844 2903 2584
H12 -0.1459 0.2013 -0.1309 227 -3209 1438
H13 -0.2208 -0.0281 -0.2318 1480 745 1095
H14 -0.0834 0.0396 -0.2875 536 672 -55

# CP(C)[C@H]1CC[C@@H](c2ccncc2)C1=O

Energy above the relaxed shape: 163.0 kJ/mol

atom x y z Fx Fy Fz
C1 -0.3170 0.2073 -0.0070 -399 3512 -2405
P2 -0.2137 0.0725 0.0281 2204 -1319 368
C3 -0.3133 -0.0626 -0.0286 -3356 -117 -459
C4 -0.0999 0.0799 -0.1215 1658 104 1997
C5 -0.0078 0.2010 -0.1055 891 313 -426
C6 0.1122 0.1471 -0.0230 -520 472 3063
C7 0.1299 -0.0014 -0.0627 235 2796 -2438
C8 0.1838 -0.0889 0.0329 5332 -3664 2186
C9 0.3155 -0.1506 0.0190 -366 278 -1534
C10 0.3698 -0.2374 0.1159 -1396 447 -664
N11 0.3050 -0.2681 0.2264 -391 612 1341
C12 0.1902 -0.1997 0.2503 487 -3226 1732
C13 0.1322 -0.1250 0.1554 -3376 2949 -437
C14 -0.0011 -0.0384 -0.1168 -2962 -1972 -415
O15 -0.0323 -0.1536 -0.1469 420 1372 153
H16 -0.3518 0.2168 -0.1173 305 -435 1631
H17 -0.4009 0.2076 0.0585 -830 -128 401
H18 -0.2666 0.3084 0.0120 -419 -1382 -66
H19 -0.2666 -0.1557 -0.0386 1253 -1159 74
H20 -0.3981 -0.0834 0.0450 868 490 -908
H21 -0.3586 -0.0453 -0.1312 303 97 1108
H22 -0.1562 0.0801 -0.2088 -1057 -93 -1516
H23 0.0371 0.2221 -0.2039 -476 385 114
H24 -0.0574 0.2932 -0.0640 689 -937 -402
H25 0.0821 0.1491 0.0921 609 -44 -2148
H26 0.2059 0.2060 -0.0303 -647 -333 -124
H27 0.1945 -0.0033 -0.1534 -142 25 397
H28 0.3726 -0.1457 -0.0773 -609 350 891
H29 0.4579 -0.2955 0.1006 604 67 -401
H30 0.1344 -0.2357 0.3442 866 1015 -1450
H31 0.0352 -0.0765 0.1754 221 -475 337

# C#CC1=CCC[C@H]1CF

Energy above the relaxed shape: 36.8 kJ/mol

atom x y z Fx Fy Fz
C1 0.0788 -0.2453 0.2195 1088 -1493 1487
C2 0.0288 -0.1668 0.1452 -1055 1503 -1640
C3 -0.0274 -0.0730 0.0506 3212 -1192 26
C4 -0.1457 -0.0208 0.0539 -2484 1460 507
C5 -0.1654 0.0835 -0.0522 -2063 464 -214
C6 -0.0506 0.0571 -0.1451 1873 2224 -1136
C7 0.0591 -0.0125 -0.0635 -926 293 1277
C8 0.1643 0.0818 -0.0109 1064 -947 1467
F9 0.1067 0.1884 0.0561 -38 107 -207
H10 0.1259 -0.3140 0.2877 -300 361 -369
H11 -0.2201 -0.0408 0.1301 77 -80 -94
H12 -0.1664 0.1892 -0.0140 196 -1034 -19
H13 -0.2665 0.0723 -0.1032 1139 37 487
H14 -0.0105 0.1570 -0.1888 -589 -1606 524
H15 -0.0743 -0.0065 -0.2277 -478 -303 -460
H16 0.1114 -0.0892 -0.1162 266 -574 -535
H17 0.2320 0.0293 0.0649 -859 526 -915
H18 0.2289 0.1187 -0.0900 -122 253 -189

# C/C(=C\CCl)C(C)(C)C

Energy above the relaxed shape: 1136.0 kJ/mol

atom x y z Fx Fy Fz
C1 -0.0482 0.1655 0.0495 -4421 3045 -5130
C2 0.0212 0.0473 0.0328 5265 -6887 136
C3 0.1469 0.0187 0.0971 -5218 2759 -3400
C4 0.2041 0.1332 0.1820 1396 -23887 3184
Cl5 0.1688 0.0455 0.3348 -277 1327 1838
C6 -0.0352 -0.0753 -0.0582 -2227 6893 -3222
C7 0.0302 -0.1973 -0.0953 10980 15763 8212
C8 -0.1634 -0.1123 -0.0168 -1120 6330 10435
C9 -0.0851 0.0123 -0.2029 6228 -2998 -763
H10 -0.1656 0.1599 0.0522 2122 -146 -453
H11 -0.0193 0.2518 -0.0304 -881 -2029 803
H12 -0.0293 0.2230 0.1259 1412 2158 4782
H13 0.1765 -0.0864 0.0836 885 1017 649
H14 0.2023 0.2133 0.1651 -2197 19716 -3443
H15 0.3023 0.1021 0.1738 2534 250 57
H16 0.1422 -0.1451 -0.1217 -2188 -1773 -202
H17 0.0017 -0.2372 -0.1608 -7281 -9955 -15812
H18 0.0579 -0.2399 -0.0193 2110 -5369 7567
H19 -0.1505 -0.1477 0.0902 -537 -638 -960
H20 -0.2215 -0.1641 -0.0669 -4646 -5210 -4862
H21 -0.2465 -0.0168 0.0189 2324 -2059 -1315
H22 0.0236 0.0357 -0.2505 -2044 238 1018
H23 -0.1076 -0.0663 -0.2812 -1165 1129 1030
H24 -0.1328 0.1041 -0.1821 -1054 328 -152